## Computed geometry and vibrations (isolated molecules, Å, at the energy minimum)

### Cc1cccc(OCCl)c1, C8H9ClO

19
Cc1cccc(OCCl)c1
O 2.02 0.73 0.59
C -1.12 -1.06 0.40
H -1.55 1.01 -2.25
C -1.07 0.55 -1.39
H -2.70 -0.80 -1.03
C -1.83 -2.14 1.18
H 3.80 1.55 0.25
H 2.75 1.43 -1.20
C 2.79 1.62 -0.13
C 0.18 1.00 -0.99
C 0.13 -0.62 0.80
H -1.12 -2.80 1.67
C 0.78 0.39 0.11
Cl 2.29 3.33 0.10
C -1.72 -0.47 -0.71
H 0.64 -1.07 1.65
H -2.46 -2.74 0.52
H 0.66 1.81 -1.52
H -2.47 -1.70 1.95

Frequencies (harmonic, cm-1): 30, 40, 99, 196, 214, 238, 322, 374, 450, 492, 524, 572, 585, 700, 710, 736, 784, 878, 897, 921, 986, 1016, 1019, 1022, 1064, 1119, 1124, 1188, 1196, 1272, 1290, 1325, 1348, 1375, 1418, 1473, 1498, 1508, 1510, 1531, 1637, 1665, 3041, 3089, 3109, 3131, 3180, 3186, 3191, 3198, 3224
Zero-point energy: 95.3 kcal/mol
Entropy at 298.15 K (vibrations below 60 cm^-1 counted as 60): 408.0 J/(mol K)
Rotational constants (GHz): 2.862, 0.585, 0.518

### Cc1cccc(OCO)c1, C8H10O2

20
Cc1cccc(OCO)c1
C 0.84 1.90 -0.03
C 2.29 1.14 -1.95
H 2.34 2.20 -2.23
O -1.88 -2.15 2.20
H -1.31 -2.91 2.34
C -0.75 0.41 1.02
H -0.40 2.43 1.63
C 1.21 0.90 -0.93
H -2.55 -2.96 0.42
C -0.40 -0.58 0.11
H -1.48 0.22 1.79
H 1.32 2.87 -0.08
H 0.83 -1.13 -1.55
C -2.12 -2.04 0.82
H -2.82 -1.21 0.70
H 2.11 0.56 -2.85
C -0.13 1.65 0.93
C 0.58 -0.33 -0.85
O -0.96 -1.83 0.07
H 3.27 0.86 -1.56

Frequencies (harmonic, cm-1): 27, 51, 130, 201, 209, 248, 315, 352, 411, 451, 514, 545, 579, 636, 703, 735, 788, 880, 900, 918, 986, 1014, 1017, 1054, 1064, 1092, 1101, 1122, 1185, 1194, 1279, 1292, 1328, 1348, 1400, 1417, 1451, 1473, 1498, 1509, 1528, 1535, 1635, 1663, 3040, 3063, 3107, 3122, 3129, 3178, 3187, 3196, 3227, 3837
Zero-point energy: 104.2 kcal/mol
Entropy at 298.15 K (vibrations below 60 cm^-1 counted as 60): 403.9 J/(mol K)
Rotational constants (GHz): 3.232, 0.786, 0.655